**Computed proton affinities (gas phase, 298.15 K, machine-learned potential, ±0.4 kcal/mol)**

OCCC1CCC1:

| ion formed | atom | proton affinity (kcal/mol) |
| --- | --- | --- |
| [OH2+]CCC1CCC1 | O | 192.6 |

OCCCC1CO1:

| ion formed | atom | proton affinity (kcal/mol) |
| --- | --- | --- |
| OCCCC1C[OH+]1 | O | 211.6 |

OCCCCB(O)O:

| ion formed | atom | proton affinity (kcal/mol) |
| --- | --- | --- |
| OB(O)CCCC[OH2+] | O | 206.7 |

OCCCCC1CC1:

| ion formed | atom | proton affinity (kcal/mol) |
| --- | --- | --- |
| [OH2+]CCCCC1CC1 | O | 197.0 |